## Reaction enthalpies from bond strengths, calculated (isolated molecules, 298.15 K, bond dissociation enthalpies in kJ/mol, from a machine-learned potential, ±1.8 kJ/mol)

BCC(N)=O + C (methane) → CBCC(N)=O + [H][H] (hydrogen): ΔH -2.6 kJ/mol
  broken: B-H in BCC(N)=O 438.7, C-H in C (methane) 438.0
  formed: B-C in CBCC(N)=O 443.9, H-H in [H][H] (hydrogen) 435.4